## Calculated proton affinities of COC(=O)c1ccccc1-c1ccccc1 (gas phase, 298.15 K, ±3 kJ/mol)

ion formed,atom,proton affinity (kJ/mol)
COC(=[OH+])c1ccccc1-c1ccccc1,O,893
C[OH+]C(=O)c1ccccc1-c1ccccc1,O,810